Proton affinities (computed, gas phase, 298.15 K, ±2 kJ/mol):

C=CCN(C)C(=O)Cc1ccccc1:

ion formed: atom, proton affinity (kJ/mol)
- C=CCN(C)C(=[OH+])Cc1ccccc1: O, 938.7

C=CCN(C)C(C)=O:

- C=CCN(C)C(C)=[OH+]: O, 915.8

CC#CCC(=O)N(C)C:

- CC#CCC(=[OH+])N(C)C: O, 935.6